Calculated positions (Å) and forces (eV/Å, ±0.009), one bond to hydrogen stretched or pressed. Atoms in the order of the SMILES, hydrogens last

molecule,bond,relaxed length (Å),length (Å),"force on H, away from its neighbour (eV/Å)",energy above the relaxed shape (eV)
O=C(C[N+](=O)[O-])/N=C/C(F)F,C9–H15,1.087,0.956,6.578,0.380
COc1ccc(CNC(=O)CC(=O)O)cc1,C4–H20,1.080,0.949,6.773,0.386
CC#C/C=C\C=C\CF,C7–H16,1.085,1.194,-2.748,0.166
CC(C)(C)CC(=N)c1ccncc1,C13–H29,1.081,1.404,-4.818,1.052
CC#C[C@@H]1CCC=C[C@H]1NC(C)=O,C4–H17,1.090,1.198,-2.575,0.155
CP(C)[C@@H](C[SiH3])N=O,C1–H10,1.089,1.415,-4.522,0.997
CC(=O)N[C@@H](Br)CCN,C8–H18,1.093,1.421,-4.148,0.935

O=C(C[N+](=O)[O-])/N=C/C(F)F:

atom,x (Å),y (Å),z (Å),Fx (eV/Å),Fy (eV/Å),Fz (eV/Å)
O1,-1.383,1.241,1.608,0.014,-0.027,-0.026
C2,-1.030,0.335,0.902,-0.004,0.012,0.019
C3,-2.019,-0.541,0.159,-0.011,0.005,0.011
N4,-1.610,-0.713,-1.266,-0.006,-0.012,0.023
O5,-1.814,-1.792,-1.787,0.002,0.004,-0.011
O6,-1.124,0.269,-1.810,0.002,0.003,-0.011
N7,0.301,-0.109,0.812,0.006,-0.005,0.008
C8,1.157,0.636,0.248,0.015,0.078,-0.040
C9,2.590,0.192,0.204,-1.093,5.534,-2.940
F10,2.973,0.080,-1.089,0.024,0.007,-0.147
F11,3.357,1.151,0.775,0.049,0.105,0.047
H12,-2.989,-0.054,0.151,0.004,0.000,-0.004
H13,-2.083,-1.532,0.599,0.004,0.002,-0.005
H14,0.922,1.591,-0.220,-0.018,0.017,-0.006
H15,2.732,-0.640,0.652,1.013,-5.723,3.080

COc1ccc(CNC(=O)CC(=O)O)cc1:

atom,x (Å),y (Å),z (Å),Fx (eV/Å),Fy (eV/Å),Fz (eV/Å)
C1,0.178,-1.499,-4.685,0.008,0.046,0.017
O2,-1.022,-1.393,-3.943,0.002,-0.015,-0.021
C3,-0.970,-0.688,-2.785,-0.103,0.060,0.155
C4,0.174,-0.061,-2.294,-5.687,0.236,3.217
C5,0.111,0.640,-1.092,-0.109,-0.022,0.021
C6,-1.073,0.724,-0.368,0.006,-0.002,-0.009
C7,-1.113,1.446,0.950,-0.004,0.023,0.023
N8,-0.616,0.629,2.055,0.020,0.014,-0.011
C9,0.684,0.603,2.390,-0.012,-0.014,-0.003
O10,1.518,1.342,1.865,0.001,0.008,0.003
C11,1.078,-0.410,3.441,0.001,-0.001,-0.018
C12,2.171,0.034,4.409,0.003,-0.010,0.034
O13,2.240,-0.429,5.514,0.002,0.016,-0.030
O14,3.054,0.909,3.939,0.015,-0.011,0.025
C15,-2.211,0.093,-0.877,0.033,0.000,0.008
C16,-2.166,-0.607,-2.070,0.016,-0.013,-0.044
H17,0.537,-0.517,-4.999,-0.013,-0.013,0.009
H18,0.955,-2.001,-4.106,0.011,-0.007,0.015
H19,-0.063,-2.094,-5.559,0.010,0.004,-0.003
H20,0.996,-0.100,-2.767,5.858,-0.285,-3.388
H21,1.001,1.124,-0.711,0.003,-0.003,-0.006
H22,-0.493,2.339,0.922,-0.013,-0.018,0.000
H23,-2.132,1.741,1.193,0.005,0.003,0.002
H24,-1.222,-0.064,2.454,-0.003,-0.012,0.007
H25,1.476,-1.278,2.908,-0.007,0.011,0.008
H26,0.231,-0.745,4.034,-0.008,-0.005,0.000
H27,2.750,1.205,3.053,-0.012,0.007,-0.021
H28,-3.146,0.154,-0.334,-0.010,0.007,0.004
H29,-3.043,-1.093,-2.470,-0.015,-0.003,0.003

CC#C/C=C\C=C\CF:

atom,x (Å),y (Å),z (Å),Fx (eV/Å),Fy (eV/Å),Fz (eV/Å)
C1,1.116,1.578,-3.285,0.020,0.003,0.010
C2,1.399,0.780,-2.096,0.000,-0.010,0.002
C3,1.635,0.119,-1.111,-0.008,0.021,-0.027
C4,1.943,-0.659,0.039,0.010,-0.014,0.022
C5,1.059,-0.947,1.017,0.048,-0.010,-0.003
C6,-0.320,-0.509,1.023,0.067,-0.069,0.088
C7,-1.176,-0.781,2.017,0.722,-1.354,2.002
C8,-2.580,-0.295,2.032,-0.003,-0.071,0.098
F9,-3.457,-1.372,2.141,0.005,0.025,-0.008
H10,1.765,2.451,-3.323,-0.005,-0.004,-0.005
H11,0.084,1.921,-3.283,-0.012,0.001,-0.001
H12,1.280,0.993,-4.188,-0.001,-0.001,0.003
H13,2.956,-1.032,0.119,-0.019,0.005,-0.004
H14,1.396,-1.543,1.856,-0.018,0.010,-0.008
H15,-0.655,0.072,0.170,-0.022,0.000,0.009
H16,-0.822,-1.426,2.957,-0.811,1.484,-2.166
H17,-2.819,0.240,1.113,0.020,-0.008,-0.001
H18,-2.772,0.353,2.888,0.004,-0.010,-0.010

CC(C)(C)CC(=N)c1ccncc1:

atom,x (Å),y (Å),z (Å),Fx (eV/Å),Fy (eV/Å),Fz (eV/Å)
C1,-1.131,0.681,-1.178,0.010,0.024,-0.008
C2,-0.639,-0.745,-1.413,-0.013,-0.009,0.013
C3,-0.330,-0.932,-2.897,0.003,-0.006,0.005
C4,-1.730,-1.731,-1.002,-0.024,0.013,-0.010
C5,0.664,-1.028,-0.632,0.011,-0.027,-0.031
C6,0.547,-0.860,0.863,-0.004,-0.073,-0.048
N7,0.205,-1.807,1.652,0.003,0.021,0.008
C8,0.808,0.470,1.484,0.121,-0.123,-0.349
C9,0.287,0.755,2.748,0.051,0.103,0.007
C10,0.548,1.988,3.323,-0.034,-0.005,0.043
N11,1.284,2.944,2.744,-0.016,-0.094,-0.055
C12,1.783,2.662,1.540,0.192,0.093,-0.291
C13,1.571,1.460,0.873,1.706,-0.514,-3.664
H14,-1.399,0.847,-0.135,-0.004,0.002,0.000
H15,-0.369,1.413,-1.450,-0.010,-0.008,0.007
H16,-2.016,0.872,-1.786,-0.002,-0.006,0.003
H17,0.039,-1.939,-3.096,-0.002,-0.008,-0.002
H18,0.427,-0.221,-3.231,0.011,0.007,0.001
H19,-1.228,-0.775,-3.496,-0.007,0.004,-0.008
H20,-1.413,-2.761,-1.173,0.004,-0.011,-0.004
H21,-2.631,-1.555,-1.590,0.010,-0.005,0.009
H22,-1.991,-1.623,0.051,-0.001,-0.001,0.002
H23,0.964,-2.059,-0.831,-0.011,-0.006,0.012
H24,1.450,-0.387,-1.033,-0.047,-0.060,0.020
H25,0.057,-2.666,1.124,-0.002,0.013,0.002
H26,-0.305,0.013,3.261,-0.001,-0.023,-0.018
H27,0.147,2.229,4.299,-0.002,-0.006,0.002
H28,2.383,3.438,1.082,-0.002,-0.001,0.001
H29,2.150,1.274,-0.393,-1.941,0.707,4.354

CC#C[C@@H]1CCC=C[C@H]1NC(C)=O:

atom,x (Å),y (Å),z (Å),Fx (eV/Å),Fy (eV/Å),Fz (eV/Å)
C1,-0.279,-2.976,3.271,-0.037,0.001,0.006
C2,-0.327,-1.860,2.330,0.002,0.004,-0.012
C3,-0.359,-0.930,1.561,0.011,0.091,0.013
C4,-0.396,0.182,0.609,0.370,1.951,1.169
C5,-1.744,0.250,-0.114,0.021,0.065,0.062
C6,-2.008,-1.035,-0.888,-0.013,-0.014,-0.001
C7,-0.808,-1.467,-1.674,0.016,-0.014,-0.022
C8,0.422,-0.989,-1.469,-0.026,-0.002,0.007
C9,0.740,0.042,-0.425,-0.020,0.097,0.078
N10,1.008,1.310,-1.087,0.003,0.009,-0.054
C11,1.727,2.294,-0.484,-0.014,-0.009,0.000
C12,1.886,3.569,-1.274,0.013,-0.017,-0.031
O13,2.197,2.159,0.633,0.017,0.005,0.010
H14,-0.082,-3.911,2.750,0.004,0.002,0.001
H15,-1.225,-3.075,3.800,0.021,0.002,-0.012
H16,0.507,-2.824,4.008,0.009,0.000,0.000
H17,-0.198,1.200,1.209,-0.414,-2.196,-1.279
H18,-2.542,0.437,0.604,-0.002,-0.002,-0.010
H19,-1.718,1.098,-0.803,-0.001,0.003,-0.005
H20,-2.282,-1.835,-0.194,0.003,-0.003,0.001
H21,-2.859,-0.905,-1.559,0.009,0.008,0.010
H22,-0.954,-2.226,-2.434,0.000,0.011,0.012
H23,1.248,-1.338,-2.076,0.010,-0.004,-0.002
H24,1.648,-0.231,0.110,0.017,-0.006,0.006
H25,0.626,1.466,-2.003,0.011,-0.004,0.029
H26,1.607,3.460,-2.321,0.004,0.003,0.017
H27,2.920,3.894,-1.204,-0.006,-0.003,-0.002
H28,1.262,4.335,-0.820,-0.010,0.021,0.008

CP(C)[C@@H](C[SiH3])N=O:

atom,x (Å),y (Å),z (Å),Fx (eV/Å),Fy (eV/Å),Fz (eV/Å)
C1,0.024,1.645,1.197,1.075,-2.120,2.829
P2,0.608,0.872,-0.363,0.121,-0.194,0.167
C3,-0.144,1.994,-1.601,-0.077,0.056,0.043
C4,-0.517,-0.612,-0.500,-0.007,0.002,-0.006
C5,-0.256,-1.628,0.606,0.030,-0.001,0.025
Si6,1.525,-2.225,0.740,-0.034,0.008,-0.002
N7,-1.912,-0.154,-0.413,0.011,0.008,0.021
O8,-2.469,-0.069,-1.487,-0.020,0.001,-0.025
H9,-1.053,1.795,1.223,0.024,-0.170,0.245
H10,0.417,0.853,2.302,-1.256,2.558,-3.511
H11,0.523,2.609,1.292,0.104,-0.125,0.241
H12,-0.067,1.544,-2.591,0.011,-0.016,0.029
H13,0.429,2.920,-1.606,0.004,0.010,-0.006
H14,-1.189,2.222,-1.398,0.003,0.004,-0.020
H15,-0.347,-1.032,-1.496,0.004,0.006,0.006
H16,-0.889,-2.502,0.439,-0.014,-0.025,-0.016
H17,-0.565,-1.209,1.567,0.007,0.000,-0.017
H18,2.378,-1.244,1.434,0.005,0.006,0.004
H19,2.071,-2.485,-0.606,0.008,-0.004,-0.007
H20,1.527,-3.482,1.514,0.001,-0.005,0.003

CC(=O)N[C@@H](Br)CCN:

atom,x (Å),y (Å),z (Å),Fx (eV/Å),Fy (eV/Å),Fz (eV/Å)
C1,2.434,0.768,1.699,0.012,0.033,-0.009
C2,1.641,1.278,0.523,0.007,-0.018,0.017
O3,1.892,2.331,-0.028,-0.008,0.006,-0.008
N4,0.595,0.483,0.138,0.013,0.030,0.003
C5,-0.189,0.804,-0.986,0.046,-0.107,0.001
Br6,0.676,0.173,-2.684,0.009,-0.005,-0.001
C7,-1.591,0.224,-0.917,-0.375,-0.048,0.004
C8,-1.674,-1.292,-0.815,-3.014,-1.010,-0.096
N9,-1.126,-1.776,0.461,-0.357,0.044,-0.402
H10,3.489,0.787,1.436,-0.009,-0.008,0.004
H11,2.149,-0.238,1.997,-0.006,-0.016,0.006
H12,2.287,1.446,2.537,0.002,-0.006,-0.008
H13,0.438,-0.430,0.546,0.019,0.003,0.006
H14,-0.188,1.878,-1.129,-0.027,0.008,0.006
H15,-2.134,0.547,-1.803,0.014,-0.017,0.017
H16,-2.081,0.677,-0.050,0.003,0.005,-0.004
H17,-1.087,-1.734,-1.619,-0.314,-0.119,-0.019
H18,-3.026,-1.684,-1.012,3.951,1.172,0.480
H19,-1.054,-2.785,0.444,0.011,0.010,-0.016
H20,-1.759,-1.548,1.217,0.024,0.040,0.019